Distorted molecules, calculated positions (Å) and forces (eV/Å, ±0.009). Atoms in the order of the SMILES, hydrogens last

# S=C(NCl)NBr

Energy above the relaxed shape: 0.57 eV

atom x y z Fx Fy Fz
S1 -1.06 -1.47 1.06 -2.35 -3.54 2.38
C2 -0.21 -0.40 0.34 1.48 2.20 -1.94
N3 1.04 -0.68 -0.17 1.67 -3.74 -0.86
Cl4 1.75 0.25 -1.45 -0.19 0.01 0.08
N5 -0.57 0.83 0.09 -0.11 4.70 -1.01
Br6 -2.06 1.69 0.84 0.74 -0.68 -0.28
H7 1.09 -1.74 -0.42 -0.03 2.72 0.64
H8 0.08 1.55 -0.37 -1.21 -1.68 0.97

# C=C(C)/C=[N+](\C)[O-]

Energy above the relaxed shape: 4.84 eV

atom x y z Fx Fy Fz
C1 0.43 -0.31 1.46 -5.00 -6.27 15.86
C2 0.66 0.12 0.38 5.25 6.30 -9.99
C3 2.21 0.45 0.02 -0.96 -0.79 5.71
C4 -0.24 0.74 -0.58 -1.08 0.14 -2.51
N5 -1.43 0.21 -0.95 1.46 6.60 -0.83
C6 -1.89 -0.91 -0.37 2.39 -5.55 -9.10
O7 -2.29 0.89 -1.73 1.93 -1.53 1.26
H8 1.21 -0.72 2.41 -2.15 1.39 -3.37
H9 -0.84 -0.40 1.96 3.94 0.20 -1.72
H10 2.39 1.46 -0.21 -0.14 1.65 0.41
H11 2.95 0.10 0.98 -2.03 0.67 -3.28
H12 2.25 0.03 -0.89 1.53 -2.61 -3.42
H13 0.07 1.57 -1.29 -0.34 -1.02 1.37
H14 -1.11 -1.60 -0.15 0.67 -0.43 0.40
H15 -2.42 -1.32 -1.38 0.53 0.07 2.68
H16 -2.51 -0.83 0.31 -5.99 1.18 6.52

# CC[C@H]1O[C@H]1Cl

Energy above the relaxed shape: 0.87 eV

atom x y z Fx Fy Fz
C1 0.82 0.11 -1.45 -2.36 2.39 1.65
C2 -0.35 -0.52 -0.67 -0.27 -0.19 0.78
C3 -0.74 0.42 0.45 0.56 -4.87 -0.39
O4 -1.46 -0.27 1.64 1.16 1.24 -1.16
C5 -0.19 0.29 1.71 1.83 0.01 5.14
Cl6 1.17 -0.90 2.14 -0.68 0.55 -0.62
H7 1.65 0.25 -0.79 0.58 -0.09 -0.02
H8 0.50 1.10 -1.88 0.26 -0.52 0.64
H9 0.97 -0.44 -2.28 1.25 -2.10 -2.59
H10 -1.26 -0.71 -1.22 0.17 0.23 -0.61
H11 -0.07 -1.52 -0.28 0.03 0.92 0.02
H12 -1.13 1.30 0.24 -1.81 3.65 -1.15
H13 0.02 1.12 2.50 -0.73 -1.21 -1.69

# O=C(CCl)CC(=O)C(F)F

Energy above the relaxed shape: 2.42 eV

atom x y z Fx Fy Fz
O1 2.59 -0.63 0.03 2.15 0.06 0.34
C2 1.52 -0.51 0.50 -3.90 -0.31 -0.12
C3 1.15 -0.03 2.04 3.66 -0.74 -4.01
Cl4 -0.29 -0.59 2.63 -2.32 -0.78 0.89
C5 0.27 -0.71 -0.49 6.21 6.14 -3.68
C6 -0.44 0.60 -0.67 1.17 5.95 3.29
O7 -0.07 1.81 -0.18 -1.51 -6.37 -2.53
C8 -1.78 0.58 -1.36 2.39 -5.87 -0.59
F9 -1.50 0.08 -2.64 -0.85 0.95 1.18
F10 -2.57 -0.39 -0.74 0.64 0.91 -0.59
H11 2.03 -0.41 2.55 -0.06 0.39 0.60
H12 1.19 1.00 1.77 -0.14 1.09 0.88
H13 -0.34 -1.37 -0.18 -4.55 -5.15 1.95
H14 0.67 -0.88 -1.63 -0.73 -0.17 2.87
H15 -2.25 1.44 -1.33 -2.16 3.91 -0.47

# CO/C(CN(C)C)=N\COC(F)(F)F

Energy above the relaxed shape: 1.27 eV

atom x y z Fx Fy Fz
C1 -0.95 1.52 -2.09 0.40 -0.21 0.38
O2 -0.57 0.19 -1.72 0.54 -1.54 0.40
C3 0.42 -0.12 -0.72 -5.62 17.72 -2.90
C4 0.86 1.20 0.04 0.08 -1.41 -0.04
N5 -0.18 1.73 0.90 0.04 -0.25 -0.12
C6 -0.49 0.80 1.98 0.05 0.04 -0.06
C7 0.24 3.01 1.45 0.00 -0.03 0.02
N8 0.79 -1.15 -0.49 4.27 -13.73 2.19
C9 0.26 -2.22 -1.27 0.17 -0.80 0.06
O10 0.85 -3.46 -0.86 -0.01 0.00 -0.07
C11 0.19 -4.12 0.09 -0.03 -0.11 0.03
F12 -0.06 -3.39 1.18 0.02 0.04 -0.01
F13 0.91 -5.17 0.45 0.00 0.03 0.00
F14 -1.00 -4.58 -0.34 0.00 0.02 -0.01
H15 -1.27 2.09 -1.22 -0.01 0.05 -0.01
H16 -0.12 2.02 -2.59 0.00 0.07 -0.02
H17 -1.77 1.40 -2.79 -0.01 -0.04 0.00
H18 1.18 1.99 -0.64 -0.09 -0.24 -0.17
H19 1.74 0.86 0.60 0.15 0.23 0.22
H20 -1.30 1.20 2.58 -0.02 0.00 0.02
H21 -0.80 -0.16 1.57 -0.04 0.00 0.00
H22 0.38 0.63 2.63 0.01 0.00 0.01
H23 1.16 2.91 2.05 0.00 0.00 0.00
H24 -0.54 3.41 2.09 0.00 -0.01 -0.02
H25 0.43 3.71 0.65 0.01 0.02 -0.02
H26 -0.83 -2.29 -1.18 0.06 0.09 0.04
H27 0.52 -2.12 -2.32 0.03 0.07 0.08

# N#Cc1ccc([C@H](CN)COC(F)(F)F)cc1

Energy above the relaxed shape: 0.48 eV

atom x y z Fx Fy Fz
N1 -1.25 -5.57 2.25 0.54 2.03 -0.49
C2 -0.92 -4.48 1.94 -0.12 -1.67 0.31
C3 -0.45 -3.18 1.49 -3.54 -0.18 -0.17
C4 -1.45 -2.25 1.07 0.49 -0.56 0.64
C5 -1.05 -0.97 0.66 -2.51 -0.24 -0.37
C6 0.26 -0.64 0.57 2.80 -0.74 0.43
C7 0.75 0.71 0.11 -0.85 -0.90 -1.19
C8 0.15 1.85 0.88 0.40 1.66 1.71
N9 -1.24 2.16 0.59 1.43 -1.77 -3.34
C10 0.43 0.85 -1.39 -0.61 -0.71 0.95
O11 0.89 2.13 -1.79 0.21 0.05 -0.04
C12 0.62 2.45 -3.06 -0.07 -0.81 -0.01
F13 1.14 3.61 -3.31 0.56 0.92 -0.28
F14 -0.69 2.54 -3.25 -0.62 -0.07 -0.33
F15 1.09 1.56 -3.95 -0.17 0.26 0.32
C16 1.22 -1.62 0.97 -0.21 1.73 -0.49
C17 0.85 -2.85 1.43 2.10 -0.64 0.12
H18 -2.50 -2.54 1.15 0.48 0.27 -0.15
H19 -1.80 -0.23 0.36 0.28 -0.43 0.24
H20 1.81 0.75 0.23 0.65 0.06 0.09
H21 0.82 2.73 0.78 -0.35 -0.38 -0.21
H22 0.21 1.62 1.96 -0.01 -0.20 -0.25
H23 -1.67 2.64 1.27 -1.42 1.67 2.94
H24 -1.28 2.76 -0.22 -0.07 -0.09 -0.22
H25 0.92 0.06 -1.97 0.31 -0.09 -0.10
H26 -0.66 0.71 -1.53 0.47 0.49 -0.07
H27 2.27 -1.37 0.92 0.02 0.03 -0.04
H28 1.61 -3.59 1.72 -0.21 0.31 -0.03